Geometry, computed (isolated molecules, Å, at the energy minimum)

O=C[C@@H]1C[C@@H]2[C@H]3CCCC[C@H]3[C@@H](Oc3ccncn3)[C@@H]2S1, C16H20N2O2S

Rotational constants (GHz): 0.390, 0.192, 0.143

41
O=C[C@@H]1C[C@@H]2[C@H]3CCCC[C@H]3[C@@H](Oc3ccncn3)[C@@H]2S1 C16H20N2O2S
C -0.8827 -0.4215 2.7818
H -0.4212 -4.3050 -0.7158
H -1.8966 -3.2857 0.9720
C -0.4225 -1.7179 0.5803
C -0.2472 3.9698 -2.2174
H 1.8396 1.7182 0.8759
C -0.8990 -0.4106 1.2557
H -1.9302 -0.2427 0.9302
S -0.1728 -2.3099 -2.0855
H 1.9597 -0.0193 1.0400
O -2.4043 -5.2183 -2.0140
H -1.3719 -1.3275 3.1476
H 0.6447 1.8324 3.0716
H -2.4093 -2.0496 -0.1814
C 1.2184 0.9407 2.8013
H -0.9045 0.3862 -1.3282
H -0.5581 1.6621 0.6832
C 0.9302 2.0553 -2.0288
H -2.9367 -3.2796 -2.1785
H 1.1153 -1.1808 3.1112
C 1.7681 3.9042 -3.2201
C 0.3424 -1.2696 -0.6863
C 0.0452 0.2182 -0.8195
H 0.4693 -0.2489 4.4474
H -1.4789 0.4219 3.1406
O 1.0984 0.8011 -1.5955
N -0.1750 2.7197 -1.7370
C 1.9635 2.6126 -2.7909
H 2.5189 4.4089 -3.8134
C -1.0703 -3.4871 -1.0229
N 0.6567 4.6098 -2.9394
C -0.0413 0.7035 0.6295
C -2.2305 -4.0443 -1.8052
C 1.3329 0.8428 1.2850
H 2.8521 2.0465 -3.0206
C 0.5226 -0.2950 3.3593
H 0.2605 -2.2653 1.2326
H 1.4164 -1.3917 -0.5614
H -1.1532 4.5114 -1.9800
H 2.2092 1.0536 3.2427
C -1.5578 -2.6484 0.1540

O=C[C@@H]1C[C@H]2[C@@H]3CCCC[C@@H]3[C@H](Oc3ccncn3)[C@H]2S1, C16H20N2O2S

Rotational constants (GHz): 0.386, 0.206, 0.151

41
O=C[C@@H]1C[C@H]2[C@@H]3CCCC[C@@H]3[C@H](Oc3ccncn3)[C@H]2S1 C16H20N2O2S
H 1.0929 1.9685 1.0367
H 1.9641 -1.1130 2.7480
H 4.3042 -1.5400 2.2825
N -2.3544 -4.4582 -2.1909
C 0.9755 -1.0333 0.1363
C -1.5463 -2.0053 -1.3167
H 1.8277 0.6290 3.0207
O -1.1851 -0.7920 -0.8817
C -1.3052 3.1856 0.6663
N -0.6547 -2.8107 -1.8685
C 4.3498 -0.4662 2.0239
C -3.2363 -3.6159 -1.6223
H -4.2543 -3.9726 -1.5400
C 1.8794 -0.1429 2.2511
H -2.3786 3.3756 0.7055
C 3.1056 0.0649 1.3605
H -1.0251 1.8459 2.3485
H -1.7407 1.4721 -1.3963
C -1.1171 -4.0000 -2.2800
C 0.2017 -0.4143 -1.0229
H -1.4374 4.0034 -1.3402
S 2.7781 -0.9228 -0.1355
O 5.3215 0.2027 2.2707
H -1.8067 1.0973 0.9702
H 0.5560 -0.7309 -2.0007
H 0.7117 -2.0779 0.2813
H -0.2106 -0.5337 1.8724
H -0.3859 -4.6555 -2.7339
C 0.3125 1.2536 0.7597
C -0.8048 3.3120 -0.7842
C -1.0203 1.7988 1.2577
C 0.2984 1.0883 -0.7827
C 0.6582 -0.1358 1.3435
C -0.7622 1.9485 -1.4667
H 1.2781 1.3846 -1.1641
H 3.2607 1.1115 1.1057
C -2.8900 -2.3666 -1.1632
H -0.8314 3.9514 1.2823
H -0.5317 2.0499 -2.5279
H 0.2023 3.7364 -0.7945
H -3.5998 -1.6922 -0.7104